# Bonds broken and formed (computed, isolated molecules, 298.15 K, bond dissociation enthalpies in kJ/mol, from a machine-learned potential, ±2 kJ/mol)

C#Cn1ccc(=O)cc1 + ClCl → C#Cn1ccc(=O)cc1Cl + Cl: ΔH -107.1 kJ/mol
  broken: C-H in C#Cn1ccc(=O)cc1 475.8, Cl-Cl in ClCl 242.0
  formed: C-Cl in C#Cn1ccc(=O)cc1Cl 393.8, H-Cl in Cl 431.1